Computed electron affinities of radicals (gas phase, 298.15 K, from a machine-learned potential, ±2 kJ/mol):

radical	anion	electron affinity (kJ/mol)
CC(=O)[C](O)C(O)Cc1ccc(N)cc1	CC(=O)[C-](O)C(O)Cc1ccc(N)cc1	165.3
C=CC[C]1CCOC1=O	C=CC[C-]1CCOC1=O	168.2
C[C](CCS)C(=O)O	C[C-](CCS)C(=O)O	173.9
CSC(N)Cc1ccc([NH])cc1	CSC(N)Cc1ccc([NH-])cc1	175.2
CC(=O)C(O)C(O)Cc1ccc([NH])cc1	CC(=O)C(O)C(O)Cc1ccc([NH-])cc1	186.7
CS(=O)(=O)[C]1CCC(c2ccccc2)CC1	CS(=O)(=O)[C-]1CCC(c2ccccc2)CC1	186.7
C[C](C=O)c1ccccc1	C[C-](C=O)c1ccccc1	192.4
C#C[CH]C(=O)NCOC(C)=O	C#C[CH-]C(=O)NCOC(C)=O	207.2
C#CCC(=O)NCOC([CH2])=O	C#CCC(=O)NCOC([CH2-])=O	211.7
CC(CC[S])C(=O)O	CC(CC[S-])C(=O)O	219.6
[CH2]S(=O)(=O)C1CCC(c2ccccc2)CC1	[CH2-]S(=O)(=O)C1CCC(c2ccccc2)CC1	224.8
[O]Cc1cccc(C(=O)OCC(F)(F)F)c1	O=C(OCC(F)(F)F)c1cccc(C[O-])c1	239.4
[CH2]C(=O)C(O)C(O)Cc1ccc(N)cc1	[CH2-]C(=O)C(O)C(O)Cc1ccc(N)cc1	240.0
CC(=O)C(O)C([O])Cc1ccc(N)cc1	CC(=O)C(O)C([O-])Cc1ccc(N)cc1	281.1
CC(=O)C([O])C(O)Cc1ccc(N)cc1	CC(=O)C([O-])C(O)Cc1ccc(N)cc1	285.1
C#CCC(=O)[N]COC(C)=O	C#CCC(=O)[N-]COC(C)=O	315.0
[C]#CCC(=O)NCOC(C)=O	[C-]#CCC(=O)NCOC(C)=O	343.0
CC(CCS)C([O])=O	CC(CCS)C(=O)[O-]	359.8